**Computed conformers (gas phase, atoms numbered as in the SMILES, hydrogens last, from a machine-learned potential, ±0.1 kcal/mol)**

O=c1ccoc(Cc2ccccc2)c1

conformer: shape | energy above the lowest (kcal/mol)
1: O5-C6-C7-C8 180°; C6-C7-C8-C9 89° | 0.00
2: O5-C6-C7-C8 -65°; C6-C7-C8-C9 120° | 0.25
3: O5-C6-C7-C8 -69°; C6-C7-C8-C9 -85° | 0.31
4: O5-C6-C7-C8 118°; C6-C7-C8-C9 125° | 1.97

O=c1ccoc(OC(F)(F)F)c1

1: O5-C6-O7-C8 179°; C6-O7-C8-F9 180° | 0.00
2: O5-C6-O7-C8 0°; C6-O7-C8-F9 -61° | 0.96

C#CCN(C#CC)C(=O)O

1: C2-C3-N4-C5 -72°; C3-N4-C8-O9 4°; N4-C8-O10-H17 -179° | 0.00
2: C2-C3-N4-C5 -71°; C3-N4-C8-O9 4°; N4-C8-O10-H17 -179° | 0.02
3: C2-C3-N4-C5 67°; C3-N4-C8-O9 -5°; N4-C8-O10-H17 -2° | 1.50
4: C2-C3-N4-C5 84°; C3-N4-C8-O9 174°; N4-C8-O10-H17 -180° | 1.53

C#CCN(C(=O)O)C(=O)O

1: C2-C3-N4-C5 -79°; C3-N4-C5-O6 177°; N4-C5-O7-H14 180°; C3-N4-C8-O9 4°; N4-C8-O10-H15 1°; hydrogen bond O10-H···O6 1.66 Å | 0.00
2: C2-C3-N4-C5 -65°; C3-N4-C5-O6 -169°; N4-C5-O7-H14 22°; C3-N4-C8-O9 -5°; N4-C8-O10-H15 -3°; hydrogen bond O10-H···O6 1.63 Å | 4.12
3: C2-C3-N4-C5 -86°; C3-N4-C5-O6 -3°; N4-C5-O7-H14 -180°; C3-N4-C8-O9 3°; N4-C8-O10-H15 2° | 5.29
4: C2-C3-N4-C5 88°; C3-N4-C5-O6 1°; N4-C5-O7-H14 -180°; C3-N4-C8-O9 -4°; N4-C8-O10-H15 180° | 5.84

C#CCN(C(=O)O)[C@H]1CO1

1: C2-C3-N4-C5 -99°; C3-N4-C5-O6 2°; N4-C5-O7-H14 -180°; C3-N4-C8-C9 -21° | 0.00
2: C2-C3-N4-C5 -87°; C3-N4-C5-O6 177°; N4-C5-O7-H14 -180°; C3-N4-C8-C9 -25° | 0.01
3: C2-C3-N4-C5 91°; C3-N4-C5-O6 12°; N4-C5-O7-H14 -179°; C3-N4-C8-C9 -131° | 0.66
4: C2-C3-N4-C5 96°; C3-N4-C5-O6 5°; N4-C5-O7-H14 -179°; C3-N4-C8-C9 10° | 1.58
5: C2-C3-N4-C5 148°; C3-N4-C5-O6 -7°; N4-C5-O7-H14 9°; C3-N4-C8-C9 90°; hydrogen bond O7-H···O10 1.83 Å | 4.46

C#CCN(C=O)C(=O)O

1: C2-C3-N4-C5 -87°; C3-N4-C5-O6 177°; C3-N4-C7-O8 4°; N4-C7-O9-H14 1°; hydrogen bond O9-H···O6 1.67 Å | 0.00
2: C2-C3-N4-C5 -80°; C3-N4-C5-O6 177°; C3-N4-C7-O8 3°; N4-C7-O9-H14 1°; hydrogen bond O9-H···O6 1.67 Å | 0.00
3: C2-C3-N4-C5 -91°; C3-N4-C5-O6 -2°; C3-N4-C7-O8 3°; N4-C7-O9-H14 -180° | 0.10
4: C2-C3-N4-C5 -119°; C3-N4-C5-O6 2°; C3-N4-C7-O8 164°; N4-C7-O9-H14 -20° | 4.57
5: C2-C3-N4-C5 -82°; C3-N4-C5-O6 176°; C3-N4-C7-O8 2°; N4-C7-O9-H14 -180° | 6.33